Conformers (calculated, gas phase, atoms numbered as in the SMILES, hydrogens last, from a machine-learned potential, ±0.004 eV):

CC(=O)CC(C)(C)c1nnccc1Oc1nsc(C(=O)O)n1

| conformer | shape | relative energy (eV) |
| --- | --- | --- |
| 1 | C1-C2-C4-C5 151°; C2-C4-C5-C6 -164°; C4-C5-C8-N9 -35°; C12-C13-O14-C15 92°; C13-O14-C15-N16 -174°; hydrogen bond O21-H···O3 1.90 Å | 0.000 |
| 2 | C1-C2-C4-C5 171°; C2-C4-C5-C6 76°; C4-C5-C8-N9 156°; C12-C13-O14-C15 93°; C13-O14-C15-N16 168°; hydrogen bond O21-H···N22 2.18 Å | 0.176 |
| 3 | C1-C2-C4-C5 -175°; C2-C4-C5-C6 -62°; C4-C5-C8-N9 -3°; C12-C13-O14-C15 65°; C13-O14-C15-N16 5°; hydrogen bond O21-H···N22 2.17 Å | 0.193 |
| 4 | C1-C2-C4-C5 65°; C2-C4-C5-C6 51°; C4-C5-C8-N9 120°; C12-C13-O14-C15 61°; C13-O14-C15-N16 6°; hydrogen bond O21-H···N22 2.17 Å | 0.196 |

N#C[C@@H]1CC[C@@H](NC(=O)N[C@@H]2CCC[C@H](C(F)(F)F)C2)N1

| conformer | shape | relative energy (eV) |
| --- | --- | --- |
| 1 | C5-C6-N7-C8 -84°; C6-N7-C8-O9 13°; N7-C8-N10-C11 -168°; C8-N10-C11-C12 -163°; C14-C15-C16-F17 178°; N10 on C11 equatorial; C16 on C15 equatorial | 0.000 |
| 2 | C5-C6-N7-C8 -69°; C6-N7-C8-O9 -7°; N7-C8-N10-C11 168°; C8-N10-C11-C12 -74°; C14-C15-C16-F17 58°; N10 on C11 equatorial; C16 on C15 equatorial | 0.023 |
| 3 | C5-C6-N7-C8 -164°; C6-N7-C8-O9 155°; N7-C8-N10-C11 -173°; C8-N10-C11-C12 -159°; C14-C15-C16-F17 -61°; N10 on C11 equatorial; C16 on C15 equatorial; hydrogen bond N10-H···N21 2.18 Å | 0.043 |
| 4 | C5-C6-N7-C8 49°; C6-N7-C8-O9 -154°; N7-C8-N10-C11 172°; C8-N10-C11-C12 66°; C14-C15-C16-F17 59°; N10 on C11 equatorial; C16 on C15 equatorial; hydrogen bond N10-H···N21 2.10 Å | 0.058 |
| 5 | C5-C6-N7-C8 -165°; C6-N7-C8-O9 155°; N7-C8-N10-C11 -175°; C8-N10-C11-C12 -83°; C14-C15-C16-F17 -62°; N10 on C11 equatorial; C16 on C15 equatorial; hydrogen bond N10-H···N21 2.16 Å | 0.065 |

N#C[C@@H]1CC[C@@H](NC(=O)N[C@H]2CCC[C@@H](C(F)(F)F)C2)N1

| conformer | shape | relative energy (eV) |
| --- | --- | --- |
| 1 | C5-C6-N7-C8 50°; C6-N7-C8-O9 -155°; N7-C8-N10-C11 170°; C8-N10-C11-C12 161°; C14-C15-C16-F17 -177°; N10 on C11 equatorial; C16 on C15 equatorial; hydrogen bond N10-H···N21 2.11 Å | 0.000 |
| 2 | C5-C6-N7-C8 -84°; C6-N7-C8-O9 13°; N7-C8-N10-C11 -168°; C8-N10-C11-C12 75°; C14-C15-C16-F17 -177°; N10 on C11 equatorial; C16 on C15 equatorial | 0.023 |
| 3 | C5-C6-N7-C8 64°; C6-N7-C8-O9 -5°; N7-C8-N10-C11 171°; C8-N10-C11-C12 162°; C14-C15-C16-F17 -58°; N10 on C11 equatorial; C16 on C15 equatorial | 0.092 |
| 4 | C5-C6-N7-C8 -94°; C6-N7-C8-O9 12°; N7-C8-N10-C11 -167°; C8-N10-C11-C12 75°; C14-C15-C16-F17 62°; N10 on C11 equatorial; C16 on C15 equatorial | 0.122 |

OB(O)[C@@H]1N[C@H]1Br

| conformer | shape | relative energy (eV) |
| --- | --- | --- |
| 1 | H8-O1-B2-O3 175°; O1-B2-O3-H9 -1°; O1-B2-C4-N5 5°; hydrogen bond O1-H···N5 2.22 Å | 0.000 |
| 2 | H8-O1-B2-O3 -1°; O1-B2-O3-H9 180°; O1-B2-C4-N5 22° | 0.080 |
| 3 | H8-O1-B2-O3 2°; O1-B2-O3-H9 -180°; O1-B2-C4-N5 41° | 0.186 |

COc1cc(CC/C=N/O)c(CO)cn1

| conformer | shape | relative energy (eV) |
| --- | --- | --- |
| 1 | C1-O2-C3-C4 -180°; C4-C5-C6-C7 50°; C5-C6-C7-C8 67°; C6-C7-C8-N9 8°; C8-N9-O10-H25 177°; hydrogen bond O13-H···N9 1.92 Å | 0.000 |
| 2 | C1-O2-C3-C4 179°; C4-C5-C6-C7 116°; C5-C6-C7-C8 -48°; C6-C7-C8-N9 106°; C8-N9-O10-H25 179°; hydrogen bond O13-H···N9 2.05 Å | 0.038 |
| 3 | C1-O2-C3-C4 179°; C4-C5-C6-C7 85°; C5-C6-C7-C8 -178°; C6-C7-C8-N9 1°; C8-N9-O10-H25 180° | 0.087 |
| 4 | C1-O2-C3-C4 -179°; C4-C5-C6-C7 82°; C5-C6-C7-C8 174°; C6-C7-C8-N9 114°; C8-N9-O10-H25 -179° | 0.120 |

CN[C@@H]1CNC[C@@](Br)(N(C(C)=O)C(=O)n2nnnc2SC)[C@@H]1C

| conformer | shape | relative energy (eV) |
| --- | --- | --- |
| 1 | C1-N2-C3-C4 -72°; C6-C7-N9-C10 -177°; C7-N9-C10-C11 175°; C7-N9-C13-O14 117°; N9-C13-N15-N16 -17°; N2 on C3 equatorial; Br8 on C7 equatorial; N9 on C7 axial; C23 on C22 axial | 0.000 |
| 2 | C1-N2-C3-C4 -71°; C6-C7-N9-C10 70°; C7-N9-C10-C11 -177°; C7-N9-C13-O14 68°; N9-C13-N15-N16 1°; N2 on C3 axial; Br8 on C7 axial; N9 on C7 equatorial; C23 on C22 equatorial | 0.029 |
| 3 | C1-N2-C3-C4 -72°; C6-C7-N9-C10 156°; C7-N9-C10-C11 54°; C7-N9-C13-O14 28°; N9-C13-N15-N16 21°; N2 on C3 equatorial; Br8 on C7 equatorial; N9 on C7 axial; C23 on C22 axial; hydrogen bond N5-H···O14 2.18 Å | 0.047 |
| 4 | C1-N2-C3-C4 -72°; C6-C7-N9-C10 156°; C7-N9-C10-C11 56°; C7-N9-C13-O14 24°; N9-C13-N15-N16 24°; N2 on C3 equatorial; Br8 on C7 equatorial; N9 on C7 axial; C23 on C22 axial; hydrogen bond N5-H···O14 2.17 Å | 0.048 |
| 5 | C1-N2-C3-C4 -175°; C6-C7-N9-C10 -64°; C7-N9-C10-C11 33°; C7-N9-C13-O14 43°; N9-C13-N15-N16 -179°; N2 on C3 equatorial; Br8 on C7 equatorial; N9 on C7 axial; C23 on C22 axial | 0.180 |